## Calculated enthalpies of homolysis (isolated molecules, 298.15 K, some bonds left out, machine-learned potential, ±2 kJ/mol)

### CC(=O)NC(C)(C)CC1CC1

bond  radicals formed                                 enthalpy of homolysis (kJ/mol)
C-C   methyl radical ([CH3]) + CC(C)(CC1CC1)N[C]=O    365.4
C-N   acetyl radical (C[C]=O) + CC(C)([NH])CC1CC1     402.3
C-N   CC([NH])=O + C[C](C)CC1CC1                      397.1
C-C   C[C](CC1CC1)NC(C)=O + methyl radical ([CH3])    351.9
C-C   C[C](C)NC(C)=O + [CH2]C1CC1                     342.5
C-C   [CH2]C(C)(C)NC(C)=O + [CH]1CC1                  419.4
C-H   [CH2]C(=O)NC(C)(C)CC1CC1 + hydrogen atom ([H])  412.1
N-H   CC(=O)[N]C(C)(C)CC1CC1 + hydrogen atom ([H])    450.6
C-H   [CH2]C(C)(CC1CC1)NC(C)=O + hydrogen atom ([H])  431.0
C-H   CC(=O)NC(C)(C)[CH]C1CC1 + hydrogen atom ([H])   408.8
C-H   CC(=O)NC(C)(C)C[C]1CC1 + hydrogen atom ([H])    440.5
C-H   CC(=O)NC(C)(C)CC1[CH]C1 + hydrogen atom ([H])   454.7

### NC(=O)c1ccsn1

bond  radicals formed                        enthalpy of homolysis (kJ/mol)
C-N   amino radical ([NH2]) + O=[C]c1ccsn1   435.7
C-C   N[C]=O + [c]1ccsn1                     427.4
C-H   NC(=O)c1[c]csn1 + hydrogen atom ([H])  496.0
C-H   NC(=O)c1c[c]sn1 + hydrogen atom ([H])  491.9

### CC(C)c1ncccc1[N+](=O)[O-]

bond  radicals formed                                      enthalpy of homolysis (kJ/mol)
C-C   methyl radical ([CH3]) + C[CH]c1ncccc1[N+](=O)[O-]   322.6
C-C   isopropyl radical (C[CH]C) + O=[N+]([O-])c1[c]nccc1  408.6
C-H   [CH2]C(C)c1ncccc1[N+](=O)[O-] + hydrogen atom ([H])  428.4
C-H   C[C](C)c1ncccc1[N+](=O)[O-] + hydrogen atom ([H])    369.4
C-H   CC(C)c1n[c]ccc1[N+](=O)[O-] + hydrogen atom ([H])    449.4
C-H   CC(C)c1nc[c]cc1[N+](=O)[O-] + hydrogen atom ([H])    478.0
C-H   CC(C)c1ncc[c]c1[N+](=O)[O-] + hydrogen atom ([H])    480.1
C-N   CC(C)c1[c]cccn1 + O=[N+][O-]                         289.1

### OC(OCCn1ncnn1)C1CCCCOC1

bond  radicals formed                                      enthalpy of homolysis (kJ/mol)
C-O   hydroxyl radical ([OH]) + [CH](OCCn1ncnn1)C1CCCCOC1  426.3
C-O   O[CH]C1CCCCOC1 + [O]CCn1ncnn1                        383.4
C-O   [O]C(O)C1CCCCOC1 + [CH2]Cn1ncnn1                     370.1
C-C   [CH2]OC(O)C1CCCCOC1 + [CH2]n1ncnn1                   347.3
C-N   [CH2]COC(O)C1CCCCOC1 + C1=N[N]N=N1                   432.8
C-C   O[CH]OCCn1ncnn1 + [CH]1CCCCOC1                       366.1
O-H   [O]C(OCCn1ncnn1)C1CCCCOC1 + hydrogen atom ([H])      446.9
C-H   O[C](OCCn1ncnn1)C1CCCCOC1 + hydrogen atom ([H])      404.3
C-H   OC(O[CH]Cn1ncnn1)C1CCCCOC1 + hydrogen atom ([H])     403.0
C-H   OC(OC[CH]n1ncnn1)C1CCCCOC1 + hydrogen atom ([H])     408.5
C-H   OC(OCCn1n[c]nn1)C1CCCCOC1 + hydrogen atom ([H])      506.8
C-H   OC(OCCn1ncnn1)[C]1CCCCOC1 + hydrogen atom ([H])      409.1
C-H   OC(OCCn1ncnn1)C1[CH]CCCOC1 + hydrogen atom ([H])     407.6
C-H   OC(OCCn1ncnn1)C1C[CH]CCOC1 + hydrogen atom ([H])     411.3
C-H   OC(OCCn1ncnn1)C1CC[CH]COC1 + hydrogen atom ([H])     405.5
C-H   OC(OCCn1ncnn1)C1CCC[CH]OC1 + hydrogen atom ([H])     396.5
C-H   OC(OCCn1ncnn1)C1[CH]OCCCC1 + hydrogen atom ([H])     401.2

### NCc1ccnc(S)n1

bond  radicals formed                           enthalpy of homolysis (kJ/mol)
C-N   amino radical ([NH2]) + [CH2]c1ccnc(S)n1  318.2
C-C   [CH2]N + Sc1n[c]ccn1                      388.8
C-S   NCc1ccn[c]n1 + sulfanyl radical ([SH])    364.1
N-H   [NH]Cc1ccnc(S)n1 + hydrogen atom ([H])    417.1
C-H   N[CH]c1ccnc(S)n1 + hydrogen atom ([H])    332.7
C-H   NCc1[c]cnc(S)n1 + hydrogen atom ([H])     481.2
C-H   NCc1c[c]nc(S)n1 + hydrogen atom ([H])     447.6
S-H   NCc1ccnc([S])n1 + hydrogen atom ([H])     374.5

### CC(C)c1ccc(-c2ccccc2)s1

bond  radicals formed                                    enthalpy of homolysis (kJ/mol)
C-C   methyl radical ([CH3]) + C[CH]c1ccc(-c2ccccc2)s1   301.3
C-C   isopropyl radical (C[CH]C) + [c]1ccc(-c2ccccc2)s1  445.0
C-C   CC(C)c1cc[c]s1 + phenyl radical ([c]1ccccc1)       515.6
C-H   [CH2]C(C)c1ccc(-c2ccccc2)s1 + hydrogen atom ([H])  426.4
C-H   C[C](C)c1ccc(-c2ccccc2)s1 + hydrogen atom ([H])    339.3
C-H   CC(C)c1[c]cc(-c2ccccc2)s1 + hydrogen atom ([H])    481.8
C-H   CC(C)c1c[c]c(-c2ccccc2)s1 + hydrogen atom ([H])    480.4
C-H   CC(C)c1ccc(-c2[c]cccc2)s1 + hydrogen atom ([H])    470.8
C-H   CC(C)c1ccc(-c2c[c]ccc2)s1 + hydrogen atom ([H])    470.9
C-H   CC(C)c1ccc(-c2cc[c]cc2)s1 + hydrogen atom ([H])    472.9

### CC(=O)OC1COC(CN)C1

bond  radicals formed                                enthalpy of homolysis (kJ/mol)
C-C   methyl radical ([CH3]) + NCC1CC(O[C]=O)CO1     393.9
C-O   acetyl radical (C[C]=O) + NCC1CC([O])CO1       419.9
C-O   CC([O])=O + NCC1C[CH]CO1                       372.9
C-C   CC(=O)OC1C[CH]OC1 + [CH2]N                     335.9
C-N   [CH2]C1CC(OC(C)=O)CO1 + amino radical ([NH2])  366.7
C-H   [CH2]C(=O)OC1COC(CN)C1 + hydrogen atom ([H])   412.1
C-H   CC(=O)O[C]1COC(CN)C1 + hydrogen atom ([H])     417.1
C-H   CC(=O)OC1[CH]OC(CN)C1 + hydrogen atom ([H])    389.9
C-H   CC(=O)OC1CO[C](CN)C1 + hydrogen atom ([H])     394.1
C-H   CC(=O)OC1COC([CH]N)C1 + hydrogen atom ([H])    385.3
N-H   CC(=O)OC1COC(C[NH])C1 + hydrogen atom ([H])    422.7
C-H   CC(=O)OC1[CH]C(CN)OC1 + hydrogen atom ([H])    416.5

### O=Cc1ccnc(Br)n1

bond  radicals formed                          enthalpy of homolysis (kJ/mol)
C-C   formyl radical ([CH]=O) + Brc1n[c]ccn1   385.1
C-Br  O=Cc1ccn[c]n1 + bromine atom ([Br])      325.1
C-H   O=[C]c1ccnc(Br)n1 + hydrogen atom ([H])  394.3
C-H   O=Cc1[c]cnc(Br)n1 + hydrogen atom ([H])  490.2
C-H   O=Cc1c[c]nc(Br)n1 + hydrogen atom ([H])  452.5